**Calculated bonds broken and formed (isolated molecules, 298.15 K, bond dissociation enthalpies in kcal/mol, from a machine-learned potential, ±0.5 kcal/mol)**

C#CC(C(=O)O)C(=O)O + ClCl (chlorine) -> O=C(O)Cl + C#CC(Cl)C(=O)O; broken C-C in C#CC(C(=O)O)C(=O)O 70.7, Cl-Cl in ClCl (chlorine) 57.8; formed C-Cl in O=C(O)Cl 84.1, C-Cl in C#CC(Cl)C(=O)O 61.7; ΔH 128.5 - 145.8 = -17.3 kcal/mol

CCCc1ccns1 + C (methane) -> CC (ethane) + CCc1ccns1; broken C-C in CCCc1ccns1 90.2, C-H in C (methane) 104.7; formed C-C in CC (ethane) 90.0, C-H in CCc1ccns1 101.7; ΔH 194.9 - 191.7 = 3.2 kcal/mol